Reaction thermochemistry, computed (gas phase, 298.15 K, from a machine-learned potential, ±1 kcal/mol)

reaction                                                                                                           type                                             heat of reaction (kcal/mol)
COC(=O)c1cccc(NCC(C)(C)C)c1 + ClCl (chlorine) → CC(C)(C)CNc1cccc(C(=O)OCCl)c1 + Cl (hydrogen chloride)             chlorination of a saturated carbon               -27.1
COC(=O)c1cccc(NCC(C)(C)C)c1 + O[N+](=O)[O-] (nitric acid) → COC(=O)c1cc(NCC(C)(C)C)cc([N+](=O)[O-])c1 + O (water)  nitration of the aromatic ring with nitric acid  -31.0